Proton affinities, calculated (isolated molecules, 298.15 K, from a machine-learned potential, ±1.8 kJ/mol)

N#CC(N)(O)CC=O:

ion formed,atom,proton affinity (kJ/mol)
N#CC([NH3+])(O)CC=O,N,849
[NH+]#CC(N)(O)CC=O,N,795

C=CNC(S)C=C:

ion formed,atom,proton affinity (kJ/mol)
C=C[NH2+]C(S)C=C,N,885

OCn1ccnn1:

ion formed,atom,proton affinity (kJ/mol)
OCn1cc[nH+]n1,N,909

CN(CCO)C(=O)CN:

ion formed,atom,proton affinity (kJ/mol)
CN(CCO)C(=[OH+])CN,O,965
CN(CCO)C(=O)C[NH3+],N,962

NCNCS:

ion formed,atom,proton affinity (kJ/mol)
[NH3+]CNCS,N,928
NC[NH2+]CS,N,926

CSCC(=O)NO:

ion formed,atom,proton affinity (kJ/mol)
CSCC(=[OH+])NO,O,860
C[SH+]CC(=O)NO,S,837

CSCC(=O)NCBr:

ion formed,atom,proton affinity (kJ/mol)
CSCC(=[OH+])NCBr,O,867